Heats of reaction (calculated, gas phase, 298.15 K, ±0.02 eV)

reaction: type; heat of reaction (eV)
ClCC=CCBr + water, O ⇌ OC(CBr)CCCl: addition of water to the C=C bond; -0.571
ClCC=CCBr + hydrogen chloride, Cl ⇌ ClCC(Cl)CCBr: addition of hydrogen chloride to the C=C bond; -0.704
ClCC=CCBr + hydrogen chloride, Cl ⇌ ClCCC(Cl)CBr: addition of hydrogen chloride to the C=C bond; -0.708
ClCC=CCBr + hydrogen chloride, Cl ⇌ ClCC=CCCl + hydrogen bromide, Br: exchange of bromine for chlorine; 0.115